## Geometry of Br[C@@H]1CCC[C@H]1c1ccccc1, C11H13Br (calculated, gas phase, Å, at the energy minimum)

Rotational constants (GHz): 1.193, 0.396, 0.337

25
Br[C@@H]1CCC[C@H]1c1ccccc1
H -0.7284 -4.2223 -0.4247
C 0.0934 2.5650 0.9008
H -1.3218 1.2679 -1.8556
C 1.3012 -0.9515 -0.2162
H -1.8675 0.2075 0.1891
C 1.2289 -3.3455 -0.4797
C -0.3379 1.1748 1.3638
C -0.0910 -0.9004 -0.1053
H 1.1588 2.5223 0.6549
H -0.0453 3.3254 1.6646
C -0.8019 0.4114 0.0929
C 1.9569 -2.1615 -0.4013
H 3.0343 -2.1818 -0.4879
H -0.3171 3.6006 -0.9890
H 0.4306 0.6422 1.9135
H 1.7381 -4.2871 -0.6278
H 1.8795 -0.0369 -0.1602
Br -1.8097 1.3144 2.6548
H 0.3978 1.3027 -1.4814
C -0.8074 -2.0927 -0.1801
C -0.6005 1.4234 -1.0552
C -0.7055 2.7871 -0.3793
C -0.1547 -3.3080 -0.3673
H -1.8856 -2.0682 -0.0898
H -1.7452 3.0112 -0.1334